Bonds broken and formed, computed (isolated molecules, 298.15 K, bond dissociation enthalpies in kJ/mol, ±2 kJ/mol):

CS(=O)(=O)C(O)C=CC=O + ClCl (chlorine) -> O=CCl + CS(=O)(=O)C(O)C=CCl
Broken: C-C in CS(=O)(=O)C(O)C=CC=O 408.0, Cl-Cl in ClCl (chlorine) 242.0
Formed: C-Cl in O=CCl 347.1, C-Cl in CS(=O)(=O)C(O)C=CCl 399.4
ΔH = 650.0 - 746.5 = -96.5 kJ/mol

CS(=O)C(O)C=CC(=O)Br + Br (hydrogen bromide) -> BrBr (bromine) + CS(=O)C(O)C=CC=O
Broken: Br-C in CS(=O)C(O)C=CC(=O)Br 289.0, Br-H in Br (hydrogen bromide) 364.7
Formed: Br-Br in BrBr (bromine) 192.5, C-H in CS(=O)C(O)C=CC=O 378.4
ΔH = 653.7 - 570.9 = 82.8 kJ/mol

CS(=O)C(O)C=CC(=O)c1ccc([N+](=O)[O-])cc1 + C (methane) -> CC(=O)C=CC(O)S(C)=O + O=[N+]([O-])c1ccccc1 (nitrobenzene)
Broken: C-C in CS(=O)C(O)C=CC(=O)c1ccc([N+](=O)[O-])cc1 409.7, C-H in C (methane) 438.0
Formed: C-C in CC(=O)C=CC(O)S(C)=O 352.2, C-H in O=[N+]([O-])c1ccccc1 (nitrobenzene) 474.3
ΔH = 847.7 - 826.5 = 21.2 kJ/mol